**Electron affinities of radicals (computed, gas phase, 298.15 K, ±0.5 kcal/mol)**

{"radical": "[C]#CCC=Cc1cccc(S)c1", "anion": "[C-]#CCC=Cc1cccc(S)c1", "electron_affinity_kcal_per_mol": 75.1}
{"radical": "C#CCC=Cc1cccc([S])c1", "anion": "C#CCC=Cc1cccc([S-])c1", "electron_affinity_kcal_per_mol": 56.3}